Calculated conformers (gas phase, atoms numbered as in the SMILES, hydrogens last, ±0.1 kcal/mol)

NC(=O)[C@H]1C[C@@H](Cl)CCC1=O:

conformer	shape	ΔE (kcal/mol)
1	H12-N1-C2-O3 5°; N1-C2-C4-C5 -114°; hydrogen bond N1-H···O11 1.93 Å	0.00
2	H12-N1-C2-O3 166°; N1-C2-C4-C5 -158°; hydrogen bond N1-H···O11 2.19 Å	1.77
3	H12-N1-C2-O3 -161°; N1-C2-C4-C5 -171°; hydrogen bond N1-H···O11 1.98 Å	2.75
4	H12-N1-C2-O3 12°; N1-C2-C4-C5 59°	4.03

NC(=O)[C@H]1C[C@H](F)CCC1=O:

conformer	shape	ΔE (kcal/mol)
1	H12-N1-C2-O3 177°; N1-C2-C4-C5 -123°; hydrogen bond N1-H···O11 1.91 Å	0.00
2	H12-N1-C2-O3 -5°; N1-C2-C4-C5 -142°; hydrogen bond N1-H···O11 1.91 Å	0.04
3	H12-N1-C2-O3 -174°; N1-C2-C4-C5 176°	0.83
4	H12-N1-C2-O3 -166°; N1-C2-C4-C5 175°; hydrogen bond N1-H···O11 2.23 Å	1.20

NC(=O)[C@H]1C[C@@H](F)CCC1=O:

conformer	shape	ΔE (kcal/mol)
1	H12-N1-C2-O3 173°; N1-C2-C4-C5 -115°; hydrogen bond N1-H···O11 1.92 Å	0.00
2	H12-N1-C2-O3 8°; N1-C2-C4-C5 -161°; hydrogen bond N1-H···O11 2.24 Å	1.06
3	H12-N1-C2-O3 -11°; N1-C2-C4-C5 -174°; hydrogen bond N1-H···O11 1.99 Å	1.92
4	H12-N1-C2-O3 -8°; N1-C2-C4-C5 -159°; hydrogen bond N1-H···O11 1.92 Å	2.28

NC(=O)[C@H]1C[C@H](N)CCC1=O:

conformer	shape	ΔE (kcal/mol)
1	H12-N1-C2-O3 1°; N1-C2-C4-C5 -124°; C5-C6-N7-H18 57°; hydrogen bond N1-H···O11 1.91 Å	0.00
2	H12-N1-C2-O3 6°; N1-C2-C4-C5 -111°; C5-C6-N7-H18 58°; hydrogen bond N1-H···O11 1.92 Å	2.09
3	H12-N1-C2-O3 -169°; N1-C2-C4-C5 -179°; C5-C6-N7-H18 169°; hydrogen bond N1-H···O11 2.16 Å	2.21
4	H12-N1-C2-O3 7°; N1-C2-C4-C5 -108°; C5-C6-N7-H18 178°; hydrogen bond N1-H···O11 1.93 Å	2.97
5	H12-N1-C2-O3 -167°; N1-C2-C4-C5 178°; C5-C6-N7-H18 -67°; hydrogen bond N1-H···O11 2.19 Å	3.60

NC(=O)[C@H]1C[C@H](O)CCC1=O:

conformer	shape	ΔE (kcal/mol)
1	H12-N1-C2-O3 2°; N1-C2-C4-C5 -121°; C5-C6-O7-H18 57°; hydrogen bond N1-H···O11 1.91 Å	0.00
2	H12-N1-C2-O3 3°; N1-C2-C4-C5 -121°; C5-C6-O7-H18 173°; hydrogen bond N1-H···O11 1.91 Å	0.97
3	H12-N1-C2-O3 180°; N1-C2-C4-C5 -177°; C5-C6-O7-H18 64°	1.00
4	H12-N1-C2-O3 -4°; N1-C2-C4-C5 176°; C5-C6-O7-H18 172°	1.71

NC(=O)[C@H]1C[C@@H](S)CCC1=O:

conformer	shape	ΔE (kcal/mol)
1	H12-N1-C2-O3 173°; N1-C2-C4-C5 -115°; C5-C6-S7-H18 -57°; hydrogen bond N1-H···O11 1.92 Å	0.00
2	H12-N1-C2-O3 6°; N1-C2-C4-C5 -110°; C5-C6-S7-H18 64°; hydrogen bond N1-H···O11 1.93 Å	0.03
3	H12-N1-C2-O3 173°; N1-C2-C4-C5 -115°; C5-C6-S7-H18 -179°; hydrogen bond N1-H···O11 1.92 Å	0.39